# Bond strengths (calculated, gas phase, 298.15 K, some bonds left out, ±2 kJ/mol)

## CN(C)C(N)C(=O)OCBr

bond: radicals formed; bond dissociation enthalpy (kJ/mol)
N-H: CN(C)C([NH])C(=O)OCBr + [H]; 432.6
C-H: CN(C)C(N)C(=O)O[CH]Br + [H]; 414.0
C-O: CN(C)C(N)[C]=O + [O]CBr; 398.3
C-H: [CH2]N(C)C(N)C(=O)OCBr + [H]; 393.2
C-C: CN(C)[CH]N + O=[C]OCBr; 357.0
C-N: [CH3] + C[N]C(N)C(=O)OCBr; 333.4
C-H: CN(C)[C](N)C(=O)OCBr + [H]; 332.7
C-N: CN(C)[CH]C(=O)OCBr + [NH2]; 284.0
C-Br: [CH2]OC(=O)C(N)N(C)C + [Br]; 282.7
C-N: C[N]C + N[CH]C(=O)OCBr; 251.1

## CN(C)C(N)C(=O)OCC#N

C-C: [CH2]OC(=O)C(N)N(C)C + [C]#N; 476.3
N-H: CN(C)C([NH])C(=O)OCC#N + [H]; 429.1
C-O: CN(C)C(N)[C]=O + N#CC[O]; 414.4
C-H: [CH2]N(C)C(N)C(=O)OCC#N + [H]; 389.4
C-H: CN(C)C(N)C(=O)O[CH]C#N + [H]; 377.4
C-C: CN(C)[CH]N + N#CCO[C]=O; 361.0
C-N: [CH3] + C[N]C(N)C(=O)OCC#N; 333.4
C-H: CN(C)[C](N)C(=O)OCC#N + [H]; 323.8
C-N: CN(C)[CH]C(=O)OCC#N + [NH2]; 285.3

## CN(C)C(N)C(=O)OCC(=O)O

O-H: CN(C)C(N)C(=O)OCC([O])=O + [H]; 465.6
C-O: CN(C)C(N)C(=O)OC[C]=O + [OH]; 458.0
N-H: CN(C)C([NH])C(=O)OCC(=O)O + [H]; 437.5
C-O: CN(C)C(N)[C]=O + [O]CC(=O)O; 423.4
C-H: CN(C)C(N)C(=O)O[CH]C(=O)O + [H]; 392.7
C-H: [CH2]N(C)C(N)C(=O)OCC(=O)O + [H]; 392.5
C-C: [CH2]OC(=O)C(N)N(C)C + O=[C]O; 379.7
C-C: CN(C)[CH]N + O=[C]OCC(=O)O; 365.5
C-N: [CH3] + C[N]C(N)C(=O)OCC(=O)O; 335.1
C-H: CN(C)[C](N)C(=O)OCC(=O)O + [H]; 333.0
C-N: CN(C)[CH]C(=O)OCC(=O)O + [NH2]; 296.5
C-N: C[N]C + N[CH]C(=O)OCC(=O)O; 260.9

## CN(C)C(N)C(=O)OCC(C)(C)C

N-H: CN(C)C([NH])C(=O)OCC(C)(C)C + [H]; 432.0
C-H: [CH2]C(C)(C)COC(=O)C(N)N(C)C + [H]; 430.1
C-O: CN(C)C(N)[C]=O + CC(C)(C)C[O]; 415.6
C-H: CN(C)C(N)C(=O)O[CH]C(C)(C)C + [H]; 413.7
C-H: [CH2]N(C)C(N)C(=O)OCC(C)(C)C + [H]; 391.0
C-C: [CH2]OC(=O)C(N)N(C)C + C[C](C)C; 369.2
C-C: C[C](C)COC(=O)C(N)N(C)C + [CH3]; 366.4
C-C: CN(C)[CH]N + CC(C)(C)CO[C]=O; 355.1
C-N: [CH3] + C[N]C(N)C(=O)OCC(C)(C)C; 334.8
C-H: CN(C)[C](N)C(=O)OCC(C)(C)C + [H]; 333.6
C-N: CN(C)[CH]C(=O)OCC(C)(C)C + [NH2]; 296.9
C-N: C[N]C + CC(C)(C)COC(=O)[CH]N; 261.0

## CN(C)C(N)C(=O)OCC1CC1

C-H: CN(C)C(N)C(=O)OCC1[CH]C1 + [H]; 457.4
C-H: CN(C)C(N)C(=O)OC[C]1CC1 + [H]; 451.2
N-H: CN(C)C([NH])C(=O)OCC1CC1 + [H]; 432.6
C-O: CN(C)C(N)[C]=O + [O]CC1CC1; 415.9
C-C: [CH2]OC(=O)C(N)N(C)C + [CH]1CC1; 415.2
C-H: CN(C)C(N)C(=O)O[CH]C1CC1 + [H]; 405.8
C-H: [CH2]N(C)C(N)C(=O)OCC1CC1 + [H]; 388.2
C-C: CN(C)[CH]N + O=[C]OCC1CC1; 353.5
C-N: [CH3] + C[N]C(N)C(=O)OCC1CC1; 334.0
C-H: CN(C)[C](N)C(=O)OCC1CC1 + [H]; 333.6
C-N: CN(C)[CH]C(=O)OCC1CC1 + [NH2]; 296.8
C-N: C[N]C + N[CH]C(=O)OCC1CC1; 260.2

## CN(C)C(N)C(=O)OCC=O

N-H: CN(C)C([NH])C(=O)OCC=O + [H]; 436.9
C-O: CN(C)C(N)[C]=O + [O]CC=O; 418.9
C-H: [CH2]N(C)C(N)C(=O)OCC=O + [H]; 392.5
C-H: CN(C)C(N)C(=O)O[CH]C=O + [H]; 386.8
C-H: CN(C)C(N)C(=O)OC[C]=O + [H]; 375.6
C-C: CN(C)[CH]N + O=[C]OCC=O; 365.4
C-C: [CH2]OC(=O)C(N)N(C)C + [CH]=O; 342.5
C-N: [CH3] + C[N]C(N)C(=O)OCC=O; 335.2
C-H: CN(C)[C](N)C(=O)OCC=O + [H]; 333.6
C-N: CN(C)[CH]C(=O)OCC=O + [NH2]; 293.3
C-N: C[N]C + N[CH]C(=O)OCC=O; 259.4

## CN(C)C(N)C(=O)OCCO

O-H: CN(C)C(N)C(=O)OCC[O] + [H]; 444.9
N-H: CN(C)C([NH])C(=O)OCCO + [H]; 427.8
C-H: CN(C)C(N)C(=O)O[CH]CO + [H]; 418.7
C-O: CN(C)C(N)[C]=O + [O]CCO; 416.0
C-O: [CH2]COC(=O)C(N)N(C)C + [OH]; 400.8
C-H: CN(C)C(N)C(=O)OC[CH]O + [H]; 384.4
C-H: [CH2]N(C)C(N)C(=O)OCCO + [H]; 379.0
C-C: [CH2]OC(=O)C(N)N(C)C + [CH2]O; 366.4
C-C: CN(C)[CH]N + O=[C]OCCO; 355.8
C-N: [CH3] + C[N]C(N)C(=O)OCCO; 334.0
C-H: CN(C)[C](N)C(=O)OCCO + [H]; 331.5
C-N: CN(C)[CH]C(=O)OCCO + [NH2]; 290.1
C-N: C[N]C + N[CH]C(=O)OCCO; 258.7

## CN(C)C(N)C(=O)OCCc1ccccc1

C-H: CN(C)C(N)C(=O)OCCc1[c]cccc1 + [H]; 472.6
C-H: CN(C)C(N)C(=O)OCCc1c[c]ccc1 + [H]; 469.7
C-H: CN(C)C(N)C(=O)OCCc1cc[c]cc1 + [H]; 469.1
C-C: [CH2]COC(=O)C(N)N(C)C + [c]1ccccc1; 434.3
N-H: CN(C)C([NH])C(=O)OCCc1ccccc1 + [H]; 429.2
C-O: CN(C)C(N)[C]=O + [O]CCc1ccccc1; 416.3
C-H: CN(C)C(N)C(=O)O[CH]Cc1ccccc1 + [H]; 409.9
C-H: [CH2]N(C)C(N)C(=O)OCCc1ccccc1 + [H]; 387.4
C-H: CN(C)C(N)C(=O)OC[CH]c1ccccc1 + [H]; 374.9
C-C: CN(C)[CH]N + O=[C]OCCc1ccccc1; 353.7
C-N: [CH3] + C[N]C(N)C(=O)OCCc1ccccc1; 332.8
C-H: CN(C)[C](N)C(=O)OCCc1ccccc1 + [H]; 328.3
C-C: [CH2]OC(=O)C(N)N(C)C + [CH2]c1ccccc1; 326.1
C-N: CN(C)[CH]C(=O)OCCc1ccccc1 + [NH2]; 293.4
C-N: C[N]C + N[CH]C(=O)OCCc1ccccc1; 257.6